Electron affinities of radicals (computed, isolated molecules, 298.15 K, ±0.5 kcal/mol)

radical                                  anion                                     electron affinity (kcal/mol)
[CH2]C(=O)C1OC1N(C)CN                    [CH2-]C(=O)C1OC1N(C)CN                    52.2
CC(=O)C1OC1N(C)C[NH]                     CC(=O)C1OC1N(C)C[NH-]                     34.2
[CH2]C(=O)C1OCCCC1C(=O)NC1CCc2n[nH]cc21  [CH2-]C(=O)C1OCCCC1C(=O)NC1CCc2n[nH]cc21  62.2
CC(=O)C1OCCC[C]1C(=O)NC1CCc2n[nH]cc21    CC(=O)C1OCCC[C-]1C(=O)NC1CCc2n[nH]cc21    46.1
CC(=O)C1OCCCC1C(=O)[N]C1CCc2n[nH]cc21    CC(=O)C1OCCCC1C(=O)[N-]C1CCc2n[nH]cc21    73.8
CC(=O)C1OCCCC1C(=O)NC1CCC2=N[N]C=C21     CC(=O)C1OCCCC1C(=O)NC1CCc2n[n-]cc21       73.1
[CH2]C(=O)C1SCC1OC(F)(F)F                [CH2-]C(=O)C1SCC1OC(F)(F)F                56.9
CC(=O)[C]1SCC1OC(F)(F)F                  CC(=O)[C-]1SCC1OC(F)(F)F                  48.2
CC(=O)C1SCC[C]1C(=O)O                    CC(=O)C1SCC[C-]1C(=O)O                    52.1
CC(=O)C1SCCC1C([O])=O                    CC(=O)C1SCCC1C(=O)[O-]                    88.5
[CH2]C(=O)C1SCCC2SC21                    [CH2-]C(=O)C1SCCC2SC21                    52.1
[CH2]C(=O)C1SCCCS1                       [CH2-]C(=O)C1SCCCS1                       52.3
[CH2]C(=O)C1SCCc2nccnc2S1                [CH2-]C(=O)C1SCCc2nccnc2S1                58.1